# Isomers (calculated, gas phase, 298.15 K)

## C15H15ClO2 (±3 kJ/mol)

| isomer | enthalpy above the lowest of these (kJ/mol) |
| --- | --- |
| COc1ccc([C@H](O)Cc2ccc(Cl)cc2)cc1 | 82 |
| COc1ccc(C[C@H](Cl)Oc2ccccc2)cc1 | 106 |
| OC(O)(Cc1ccccc1)Cc1ccc(Cl)cc1 | 0 |
| Clc1ccc(COCOCc2ccccc2)cc1 | 117 |
| COc1ccc(C[C@H](O)c2ccc(Cl)cc2)cc1 | 83 |

## C14H21Br2N3O3Si (±1.4 kJ/mol)

| isomer | enthalpy above the lowest of these (kJ/mol) |
| --- | --- |
| CCC(=O)[C@H](OC#CO)[C@@H](Br)N(C)c1nc(Br)cn1[Si](C)(C)C | 9 |
| CCC(=O)[C@H](OC#CO)[C@H](Br)N(C)c1nc(Br)cn1[Si](C)(C)C | 0 |

## C7H9BO2 (±0.8 kJ/mol)

| isomer | enthalpy above the lowest of these (kJ/mol) |
| --- | --- |
| C#C[C@H]1C[C@@H]1/C=C/B(O)O | 0 |
| C#C[C@H]1C[C@H]1/C=C\B(O)O | 6 |
| C#C[C@H]1C[C@@H]1/C=C\B(O)O | 6 |
| C#C[C@H]1C[C@H]1/C=C/B(O)O | 2 |

## C7H2N6O2S2 (±1.1 kJ/mol)

| isomer | enthalpy above the lowest of these (kJ/mol) |
| --- | --- |
| O=C(O)c1nc(/N=C/C#Cc2nnns2)ns1 | 0 |
| O=C(O)c1nc(/N=C\C#Cc2nnns2)ns1 | 5 |

## C7H9FO3 (±0.9 kJ/mol)

| isomer | enthalpy above the lowest of these (kJ/mol) |
| --- | --- |
| COC(=O)[C@H]1CC[C@@H](F)C1=O | 1 |
| COC(=O)[C@H]1CC[C@H](F)C1=O | 0 |

## C5H8O4 (±0.8 kJ/mol)

| isomer | enthalpy above the lowest of these (kJ/mol) |
| --- | --- |
| CO[C@H]1O[C@@H]1CC(=O)O | 3 |
| CO[C@H]1O[C@H]1CC(=O)O | 0 |

## C14H13NO3 (±3 kJ/mol)

| isomer | enthalpy above the lowest of these (kJ/mol) |
| --- | --- |
| C=C[C@H](O/C=C\OC(C)=O)c1ccc(C#N)cc1 | 188 |
| CC(=O)CCC(=O)C(=O)Cc1ccc(C#N)cc1 | 62 |
| C=C[C@H](OC(=O)C[C@H]1CO1)c1ccc(C#N)cc1 | 204 |
| C=C[C@H](O/C=C/C(=O)OC)c1ccc(C#N)cc1 | 171 |
| COc1cc(-c2ccccc2)cc(OC(C)=O)n1 | 0 |

## C10H19N3O (±1 kJ/mol)

| isomer | enthalpy above the lowest of these (kJ/mol) |
| --- | --- |
| ON[C@H]1C[C@@]23CN[C@H]2CCC[C@@H]3CN1 | 127 |
| ON[C@H]1C[C@@]23CN[C@@H]2CCC[C@H]3CN1 | 0 |
| ON[C@H]1C[C@]23CN[C@H]2CCC[C@H]3CN1 | 1 |
| ON[C@H]1C[C@]23CN[C@H]2CCC[C@@H]3CN1 | 9 |